**Computed bond lengths and angles (isolated molecules, atoms numbered as in the SMILES, hydrogens last)**

NC[C@]1([C@H](O)c2nn[nH]c2S)CC[C@H]1CCCc1ncncn1:

bond: length (Å)
N1-C2: 1.472
C2-C3: 1.522
C3-C4: 1.537
C4-O5: 1.415
C4-C6: 1.504
C6:N7: 1.365
N7:N8: 1.302
N8:N9: 1.338
N9:C10: 1.356
C10-S11: 1.747
C3-C12: 1.553
C12-C13: 1.539
C13-C14: 1.541
C14-C15: 1.521
C15-C16: 1.529
C16-C17: 1.534
C17-C18: 1.494
C18:N19: 1.337
N19:C20: 1.331
C20:N21: 1.331
N21:C22: 1.332
C22:N23: 1.328
C14-C3: 1.573
N23:C18: 1.342
C10:C6: 1.377

angle: value (degrees)
N1-C2-C3: 112.7
C2-C3-C4: 112.4
C2-C3-C12: 114.2
C2-C3-C14: 117.0
C4-C3-C12: 111.0
C4-C3-C14: 112.6
C12-C3-C14: 87.3
C3-C4-O5: 112.4
C3-C4-C6: 112.8
O5-C4-C6: 110.3
C4-C6-N7: 121.7
C4-C6-C10: 130.4
N7-C6-C10: 107.8
C6-N7-N8: 109.8

NC[C@]1([C@@H](O)c2nn[nH]c2S)CC[C@H]1CCCc1ncncn1:

bond: length (Å)
N1-C2: 1.474
C2-C3: 1.526
C3-C4: 1.527
C4-O5: 1.427
C4-C6: 1.503
C6:N7: 1.364
N7:N8: 1.301
N8:N9: 1.345
N9:C10: 1.351
C10-S11: 1.742
C3-C12: 1.549
C12-C13: 1.544
C13-C14: 1.551
C14-C15: 1.519
C15-C16: 1.522
C16-C17: 1.531
C17-C18: 1.492
C18:N19: 1.338
N19:C20: 1.329
C20:N21: 1.332
N21:C22: 1.332
C22:N23: 1.329
C14-C3: 1.561
N23:C18: 1.339
C10:C6: 1.379

angle: value (degrees)
N1-C2-C3: 111.5
C2-C3-C4: 112.6
C2-C3-C12: 111.3
C2-C3-C14: 109.4
C4-C3-C12: 114.4
C4-C3-C14: 118.4
C12-C3-C14: 88.5
C3-C4-O5: 110.9
C3-C4-C6: 113.7
O5-C4-C6: 110.3
C4-C6-N7: 124.2
C4-C6-C10: 127.9
N7-C6-C10: 107.9
C6-N7-N8: 109.9

NC[C@]1([C@@H](O)c2nn[nH]c2S)CC[C@@H]1CCCc1ncncn1:

bond: length (Å)
N1-C2: 1.474
C2-C3: 1.528
C3-C4: 1.536
C4-O5: 1.423
C4-C6: 1.495
C6:N7: 1.365
N7:N8: 1.299
N8:N9: 1.344
N9:C10: 1.353
C10-S11: 1.744
C3-C12: 1.553
C12-C13: 1.541
C13-C14: 1.543
C14-C15: 1.518
C15-C16: 1.524
C16-C17: 1.531
C17-C18: 1.496
C18:N19: 1.337
N19:C20: 1.332
C20:N21: 1.330
N21:C22: 1.333
C22:N23: 1.328
C14-C3: 1.568
N23:C18: 1.339
C10:C6: 1.379

angle: value (degrees)
N1-C2-C3: 114.0
C2-C3-C4: 110.7
C2-C3-C12: 107.8
C2-C3-C14: 114.5
C4-C3-C12: 115.6
C4-C3-C14: 118.2
C12-C3-C14: 88.0
C3-C4-O5: 112.0
C3-C4-C6: 114.2
O5-C4-C6: 107.3
C4-C6-N7: 121.5
C4-C6-C10: 130.5
N7-C6-C10: 107.9
C6-N7-N8: 109.9

OB(O)C/C(O)=C/Br:

bond: length (Å)
O1-B2: 1.360
B2-O3: 1.359
B2-C4: 1.588
C4-C5: 1.490
C5-O6: 1.364
C5=C7: 1.334
C7-Br8: 1.887

angle: value (degrees)
O1-B2-O3: 119.2
O1-B2-C4: 117.5
O3-B2-C4: 123.3
B2-C4-C5: 114.1
C4-C5-O6: 112.6
C4-C5-C7: 124.2
O6-C5-C7: 123.1
C5-C7-Br8: 120.7

C=CC/C=C/[C@H]1C[C@@H]1C:

bond: length (Å)
C1=C2: 1.332
C2-C3: 1.504
C3-C4: 1.496
C4=C5: 1.334
C5-C6: 1.480
C6-C7: 1.504
C7-C8: 1.503
C8-C9: 1.503
C8-C6: 1.509

angle: value (degrees)
C1-C2-C3: 125.3
C2-C3-C4: 114.3
C3-C4-C5: 124.1
C4-C5-C6: 125.8
C5-C6-C7: 121.7
C5-C6-C8: 120.2
C7-C6-C8: 59.8
C6-C7-C8: 60.3
C7-C8-C9: 119.9
C7-C8-C6: 59.9
C9-C8-C6: 119.9